# Geometry and vibrations, calculated (isolated molecules, Å, at the energy minimum)

## CO[P@@](=O)(O)OP(=O)(O)O, CH6O7P2

16
CH6O7P2
O 2.528 1.630 0.578
H -0.842 -2.691 -2.418
O -1.830 1.214 -0.285
H -0.820 -2.852 -0.643
H 0.536 -2.057 -1.489
H -0.537 2.643 0.130
P 1.005 1.422 0.854
O -1.168 -0.908 1.042
H 3.068 1.231 1.265
O 0.538 0.367 -0.265
O 0.657 0.916 2.182
H -0.727 -0.480 1.800
O 0.397 2.774 0.386
P -1.034 -0.006 -0.231
C -0.537 -2.230 -1.487
O -1.234 -0.972 -1.421

Harmonic vibrations (cm^-1): 66, 78, 103, 123, 172, 212, 254, 278, 313, 321, 382, 419, 432, 451, 496, 527, 540, 609, 628, 772, 849, 922, 943, 979, 995, 1076, 1118, 1162, 1177, 1194, 1221, 1313, 1332, 1489, 1512, 1514, 3069, 3159, 3187, 3568, 3597, 3853
Zero-point energy: 66.3 kcal/mol
Entropy at 298.15 K (vibrations below 60 cm^-1 counted as 60): 436.4 J/(mol K)
Rotational constants (GHz): 1.948, 0.746, 0.703

## C[S@@](=O)CO[P@@](=O)(O)OP(=O)(O)O, C2H8O8P2S

21
C2H8O8P2S
O 2.955 -1.631 -1.329
O 1.325 0.107 2.131
P 1.266 1.036 0.888
O 1.313 0.038 -0.374
C -1.346 0.878 1.356
O 2.191 2.136 0.764
O -0.236 1.565 0.846
P 1.659 -1.520 -0.465
H -1.067 0.129 2.096
O 0.545 -2.075 -1.382
H -1.088 1.188 -1.479
H -2.727 0.740 -2.052
H 1.573 -0.829 1.893
H -2.019 1.613 1.797
S -2.356 -0.014 0.130
H -2.519 2.107 -0.922
O -1.646 -1.274 -0.247
C -2.143 1.131 -1.225
H 2.830 -1.421 -2.258
O 1.844 -2.081 0.873
H -0.354 -1.823 -1.040

Harmonic vibrations (cm^-1): 23, 40, 56, 80, 162, 185, 191, 228, 251, 255, 289, 298, 306, 336, 342, 358, 397, 441, 458, 468, 508, 519, 564, 657, 712, 715, 766, 810, 823, 913, 942, 964, 982, 996, 1000, 1022, 1038, 1102, 1150, 1235, 1257, 1297, 1328, 1340, 1354, 1389, 1452, 1464, 1475, 3055, 3058, 3129, 3140, 3161, 3174, 3215, 3854
Zero-point energy: 86.8 kcal/mol
Entropy at 298.15 K (vibrations below 60 cm^-1 counted as 60): 501.2 J/(mol K)
Rotational constants (GHz): 0.763, 0.523, 0.384

## C[S@@](=O)CO[P@](=O)(O)OP(=O)(O)O, C2H8O8P2S

21
C2H8O8P2S
O -1.675 -0.904 -0.625
H -0.919 1.945 1.376
C -1.026 1.438 0.415
S -1.576 -0.273 0.734
O 2.721 -2.612 -0.651
H -3.213 0.792 2.081
H -3.774 -0.754 1.398
H 3.647 -2.445 -0.845
P 1.813 -1.411 -1.083
H 2.715 0.965 -1.291
O 1.556 -0.591 0.276
O 2.631 1.544 -0.492
O 1.559 1.400 1.844
P 1.533 1.006 0.453
H -0.359 -1.641 -1.134
O 0.486 -2.115 -1.387
C -3.245 0.171 1.187
O 2.424 -0.530 -2.086
H -3.710 0.692 0.354
H -1.769 1.910 -0.224
O 0.181 1.412 -0.300

Harmonic vibrations (cm^-1): 45, 53, 78, 97, 152, 171, 195, 213, 227, 255, 272, 284, 317, 343, 357, 394, 401, 435, 449, 488, 495, 530, 574, 682, 719, 723, 760, 810, 836, 935, 949, 965, 970, 1001, 1011, 1021, 1059, 1092, 1144, 1214, 1245, 1278, 1307, 1331, 1351, 1383, 1452, 1465, 1476, 3030, 3048, 3056, 3141, 3154, 3166, 3303, 3855
Zero-point energy: 86.9 kcal/mol
Entropy at 298.15 K (vibrations below 60 cm^-1 counted as 60): 498.9 J/(mol K)
Rotational constants (GHz): 0.842, 0.490, 0.361